# Calculated tautomers (gas phase, 298.15 K, machine-learned potential, ±2 kJ/mol)

| tautomer A | tautomer B | ΔH (A to B) (kJ/mol) | ΔG (A to B) (kJ/mol) | B at equilibrium (%) |
| --- | --- | --- | --- | --- |
| C=Cc1cccc(C(=O)CC2CC2)c1 | C=Cc1cccc(C(O)=CC2CC2)c1 | 36.9 | 37.9 | <1 |
| C=Cc1cccc(C(=O)CC=O)c1 | C=Cc1cccc(C(=O)C=CO)c1 | 19.2 | 19.7 | <1 |
| C=Cc1cccc(C(=O)CC=O)c1 | C=Cc1cccc(C(O)=CC=O)c1 | -15.3 | -10.9 | 99 |
| C=Cc1cccc(C(=O)CCO)c1 | C=Cc1cccc(C(O)=CCO)c1 | 43.7 | 44.0 | <1 |